Conformers, calculated (isolated molecules, atoms numbered as in the SMILES, hydrogens last, machine-learned potential, ±0.1 kcal/mol)

NCN(/C(=N\C1(Cl)COC1)C(N)=O)c1csnn1

| conformer | shape | ΔE (kcal/mol) |
| --- | --- | --- |
| 1 | H19-N1-C2-N3 57°; N1-C2-N3-C4 -111°; C2-N3-C4-N5 -144°; C4-N5-C6-Cl7 -111°; N3-C4-C11-N12 -161°; hydrogen bond N1-H···O13 2.28 Å | 0.00 |
| 2 | H19-N1-C2-N3 74°; N1-C2-N3-C4 -147°; C2-N3-C4-N5 96°; C4-N5-C6-Cl7 -85°; N3-C4-C11-N12 -169° | 1.48 |
| 3 | H19-N1-C2-N3 51°; N1-C2-N3-C4 -95°; C2-N3-C4-N5 -85°; C4-N5-C6-Cl7 94°; N3-C4-C11-N12 162°; hydrogen bond N1-H···O13 2.22 Å | 2.48 |
| 4 | H19-N1-C2-N3 69°; N1-C2-N3-C4 143°; C2-N3-C4-N5 -91°; C4-N5-C6-Cl7 -160°; N3-C4-C11-N12 167°; hydrogen bond N1-H···O9 2.20 Å | 4.75 |

COC(=O)COC(=O)NCOC(C)=O

| conformer | shape | ΔE (kcal/mol) |
| --- | --- | --- |
| 1 | C1-O2-C3-O4 0°; O2-C3-C5-O6 -177°; C3-C5-O6-C7 73°; C5-O6-C7-O8 9°; O6-C7-N9-C10 167° | 0.00 |
| 2 | C1-O2-C3-O4 1°; O2-C3-C5-O6 177°; C3-C5-O6-C7 -74°; C5-O6-C7-O8 -11°; O6-C7-N9-C10 -22° | 2.33 |
| 3 | C1-O2-C3-O4 -3°; O2-C3-C5-O6 -11°; C3-C5-O6-C7 -71°; C5-O6-C7-O8 -2°; O6-C7-N9-C10 -14° | 2.46 |
| 4 | C1-O2-C3-O4 0°; O2-C3-C5-O6 -174°; C3-C5-O6-C7 73°; C5-O6-C7-O8 7°; O6-C7-N9-C10 -170° | 2.92 |
| 5 | C1-O2-C3-O4 -3°; O2-C3-C5-O6 -7°; C3-C5-O6-C7 -73°; C5-O6-C7-O8 -5°; O6-C7-N9-C10 170° | 3.50 |